## Computed geometry (gas phase, Å, at the energy minimum)

### CC(=O)C=O, C3H4O2

Rotational constants (GHz): 9.175, 4.473, 3.063

9
C3H4O2
C 0.2830 -0.2687 0.4827
C 0.4223 -1.1437 -0.7577
H -0.0039 1.6240 -0.4406
O -0.0492 -0.8416 -1.8246
H -1.4832 0.8085 0.0017
H 0.9899 -2.0725 -0.5884
O 0.7855 -0.6677 1.5092
C -0.4671 1.0163 0.3356
H -0.4774 1.5454 1.2822

### C(=C\Oc1ccccc1)/Cc1ccncc1, C14H13NO

Rotational constants (GHz): 1.989, 0.171, 0.163

29
C14H13NO
C -3.0079 0.3358 0.5506
C -3.8229 2.1902 -0.7351
C -1.9479 -0.6904 0.8757
C 5.0813 -1.2910 -1.1511
H 5.9978 -1.7052 -1.5449
H -0.4421 0.5751 1.9231
C 3.7600 0.6229 -0.5093
N -4.9982 2.2215 -0.0987
C 4.0405 -2.1292 -0.7758
H -2.2535 -1.2377 1.7688
C -5.1771 1.3152 0.8636
C 0.4109 -0.2882 0.2309
H 0.3314 -0.9308 -0.6392
C -0.5933 -0.0856 1.0785
C -2.8107 1.2849 -0.4494
H -6.1290 1.3500 1.3781
H -1.8770 1.3241 -0.9941
O 1.5997 0.3728 0.3705
H 2.0605 -2.2634 0.0577
C -4.2262 0.3648 1.2196
C 2.7219 -0.2279 -0.1431
H -4.4390 -0.3409 2.0116
H 3.6242 1.6886 -0.3970
H -1.8999 -1.4165 0.0602
H 5.7425 0.7489 -1.2961
H 4.1469 -3.2007 -0.8703
C 2.8554 -1.6060 -0.2630
H -3.6855 2.9315 -1.5119
C 4.9373 0.0873 -1.0098